Isomers of C9H12OSSi (calculated, isolated molecules, 298.15 K, machine-learned potential, ±2 kJ/mol)

{"isomer": "O=C(C[SiH3])SCc1ccccc1", "delta_h_relative_to_the_lowest_isomer_listed_kj_per_mol": 0.0}
{"isomer": "C=C[C@@H](S/C=C/[SiH3])c1ccco1", "delta_h_relative_to_the_lowest_isomer_listed_kj_per_mol": 218.0}
{"isomer": "O=C1[C@H]([SiH3])CC[C@@H]1c1cccs1", "delta_h_relative_to_the_lowest_isomer_listed_kj_per_mol": 41.0}
{"isomer": "COc1ccc(CC([SiH3])=S)cc1", "delta_h_relative_to_the_lowest_isomer_listed_kj_per_mol": 131.3}
{"isomer": "[SiH3]CC(=S)OCc1ccccc1", "delta_h_relative_to_the_lowest_isomer_listed_kj_per_mol": 59.4}